**Calculated effects of one substituent (isolated molecules, 298.15 K, machine-learned potential, ±2 kJ/mol)**

**Bond dissociation enthalpy**

substituent	molecule	product	bond dissociation enthalpy (kJ/mol)
dimethylamino	CN(C)NC(C(=O)O)C(C)(C)C	CN(C)[N]C(C(=O)O)C(C)(C)C + [H]	338.0
isopropenyl	C=C(C)NC(C(=O)O)C(C)(C)C	C=C(C)[N]C(C(=O)O)C(C)(C)C + [H]	365.1
2-hydroxyethyl	CC(C)(C)C(NCCO)C(=O)O	CC(C)(C)C([N]CCO)C(=O)O + [H]	400.9
2-oxopropyl	CC(=O)CNC(C(=O)O)C(C)(C)C	CC(=O)C[N]C(C(=O)O)C(C)(C)C + [H]	411.3
H	CC(C)(C)C(N)C(=O)O	CC(C)(C)C([NH])C(=O)O + [H]	422.9
trifluoromethyl	CC(C)(C)C(NC(F)(F)F)C(=O)O	CC(C)(C)C([N]C(F)(F)F)C(=O)O + [H]	444.2

substituent	molecule	product	bond dissociation enthalpy (kJ/mol)
mercapto	CC(=O)COC(=O)C(O)S	CC(=O)COC(=O)C([O])S + [H]	447.2
acetoxy	CC(=O)COC(=O)C(O)OC(C)=O	CC(=O)COC(=O)C([O])OC(C)=O + [H]	451.9
acetyl	CC(=O)COC(=O)C(O)C(C)=O	CC(=O)COC(=O)C([O])C(C)=O + [H]	455.4
H	CC(=O)COC(=O)CO	CC(=O)COC(=O)C[O] + [H]	458.2
benzyl	CC(=O)COC(=O)C(O)Cc1ccccc1	CC(=O)COC(=O)C([O])Cc1ccccc1 + [H]	460.9
formyl	CC(=O)COC(=O)C(O)C=O	CC(=O)COC(=O)C([O])C=O + [H]	464.3
ethynyl	C#CC(O)C(=O)OCC(C)=O	C#CC([O])C(=O)OCC(C)=O + [H]	466.6
carboxy	CC(=O)COC(=O)C(O)C(=O)O	CC(=O)COC(=O)C([O])C(=O)O + [H]	470.1

**Deprotonation enthalpy**

substituent	molecule	product	deprotonation enthalpy (kJ/mol)
methylsulfonyl	CN(C)C(N)C(=O)OCS(C)(=O)=O	CN(C)[C-](N)C(=O)OCS(C)(=O)=O	1481.1
chloro	CN(C)C(N)C(=O)OCCl	CN(C)[C-](N)C(=O)OCCl	1510.4
acetamido	CC(=O)NCOC(=O)C(N)N(C)C	CC(=O)NCOC(=O)[C-](N)N(C)C	1516.9
methoxy	COCOC(=O)C(N)N(C)C	COCOC(=O)[C-](N)N(C)C	1531.7
methylthio	CSCOC(=O)C(N)N(C)C	CSCOC(=O)[C-](N)N(C)C	1537.9
aminomethyl	CN(C)C(N)C(=O)OCCN	CN(C)[C-](N)C(=O)OCCN	1541.1
benzyl	CN(C)C(N)C(=O)OCCc1ccccc1	CN(C)[C-](N)C(=O)OCCc1ccccc1	1542.3
cyclopropyl	CN(C)C(N)C(=O)OCC1CC1	CN(C)[C-](N)C(=O)OCC1CC1	1558.0